Computed tautomeric equilibria (isolated molecules, 298.15 K, machine-learned potential, ±1.7 kJ/mol):

tautomer A: tautomer B, ΔH (A to B) (kJ/mol), ΔG (A to B) (kJ/mol), B at equilibrium (%)
C=C(O)NCC=CCF: CC(=O)NCC=CCF, -104.7, -108.2, >99
CC(O)=NCC=CCF: CC(=O)NCC=CCF, -54.2, -56.6, >99
C=C(O)NCC=CCS: CC(=O)NCC=CCS, -103.3, -103.5, >99
CC(O)=NCC=CCS: CC(=O)NCC=CCS, -58.5, -59.4, >99
CC=CC=C(O)OO: CC=CCC(=O)OO, -90.2, -87.9, >99
CCCC=CC=CO: CCCC=CCC=O, -15.9, -18.3, >99
COC(O)=CC=CCF: COC(=O)CC=CCF, -92.8, -92.4, >99
COC(O)=CC=CCS: COC(=O)CC=CCS, -82.3, -82.4, >99
CSCC=CC=C(O)O: CSCC=CCC(=O)O, -86.2, -84.3, >99
CSCC=CC=C(C)O: CSCC=CCC(C)=O, -27.6, -28.7, >99
C=C(O)C=CCCSC: CSCC=CCC(C)=O, -43.8, -46.0, >99
CSCCC=CC(C)=O: CSCC=CCC(C)=O, 0.0, -2.2, 71
C=C(O)CC=CCSC: CSCC=CCC(C)=O, -50.1, -53.5, >99